**Calculated conformers (gas phase, atoms numbered as in the SMILES, hydrogens last, from a machine-learned potential, ±0.1 kcal/mol)**

**CNN([C@@]1(Br)CSCO1)[Si](C)(C)C**

| conformer | shape | relative energy (kcal/mol) |
| --- | --- | --- |
| 1 | C1-N2-N3-C4 90°; N2-N3-C4-Br5 67°; N2-N3-Si10-C11 179° | 0.00 |
| 2 | C1-N2-N3-C4 -91°; N2-N3-C4-Br5 -60°; N2-N3-Si10-C11 -174° | 1.11 |
| 3 | C1-N2-N3-C4 -134°; N2-N3-C4-Br5 -76°; N2-N3-Si10-C11 24° | 1.21 |

**CNN(c1nnns1)[C@@H](O)NO**

| conformer | shape | relative energy (kcal/mol) |
| --- | --- | --- |
| 1 | C1-N2-N3-C4 97°; N2-N3-C4-N5 -171°; N2-N3-C9-O10 -147°; N3-C9-O10-H18 -55°; N3-C9-N11-O12 -67°; hydrogen bond O10-H···N5 1.93 Å; hydrogen bond O12-H···O10 2.12 Å | 0.00 |
| 2 | C1-N2-N3-C4 129°; N2-N3-C4-N5 171°; N2-N3-C9-O10 146°; N3-C9-O10-H18 54°; N3-C9-N11-O12 47°; hydrogen bond N2-H···O12 2.30 Å; hydrogen bond O10-H···N5 2.04 Å | 0.50 |
| 3 | C1-N2-N3-C4 86°; N2-N3-C4-N5 -8°; N2-N3-C9-O10 37°; N3-C9-O10-H18 -32°; N3-C9-N11-O12 -71°; hydrogen bond O12-H···O10 2.13 Å | 1.46 |
| 4 | C1-N2-N3-C4 -124°; N2-N3-C4-N5 -163°; N2-N3-C9-O10 -49°; N3-C9-O10-H18 172°; N3-C9-N11-O12 -179° | 3.02 |
| 5 | C1-N2-N3-C4 -82°; N2-N3-C4-N5 8°; N2-N3-C9-O10 -59°; N3-C9-O10-H18 48°; N3-C9-N11-O12 46° | 3.16 |

**CNN[C@@]1(OC)C[C@@H]1/C(=N/O)NC(N)=O**

| conformer | shape | relative energy (kcal/mol) |
| --- | --- | --- |
| 1 | C1-N2-N3-C4 -52°; N2-N3-C4-O5 64°; N3-C4-O5-C6 72°; C7-C8-C9-N10 23°; C9-N10-O11-H27 180°; hydrogen bond N2-H···O15 2.26 Å | 0.00 |
| 2 | C1-N2-N3-C4 -173°; N2-N3-C4-O5 67°; N3-C4-O5-C6 62°; C7-C8-C9-N10 22°; C9-N10-O11-H27 178°; hydrogen bond N2-H···O15 2.19 Å | 0.53 |
| 3 | C1-N2-N3-C4 92°; N2-N3-C4-O5 -59°; N3-C4-O5-C6 -68°; C7-C8-C9-N10 13°; C9-N10-O11-H27 -178° | 0.55 |
| 4 | C1-N2-N3-C4 179°; N2-N3-C4-O5 -63°; N3-C4-O5-C6 86°; C7-C8-C9-N10 34°; C9-N10-O11-H27 -180° | 2.35 |
| 5 | C1-N2-N3-C4 -67°; N2-N3-C4-O5 -41°; N3-C4-O5-C6 -54°; C7-C8-C9-N10 14°; C9-N10-O11-H27 179° | 2.64 |

**CNN[C@@]1(OC)C[C@@H]1/C(=N\O)NC(N)=O**

| conformer | shape | relative energy (kcal/mol) |
| --- | --- | --- |
| 1 | C1-N2-N3-C4 89°; N2-N3-C4-O5 48°; N3-C4-O5-C6 70°; C7-C8-C9-N10 126°; C9-N10-O11-H27 179°; hydrogen bond N12-H···O5 1.90 Å; hydrogen bond N14-H···N10 1.98 Å | 0.00 |
| 2 | C1-N2-N3-C4 169°; N2-N3-C4-O5 59°; N3-C4-O5-C6 74°; C7-C8-C9-N10 121°; C9-N10-O11-H27 177°; hydrogen bond N12-H···O5 1.89 Å; hydrogen bond N14-H···N10 1.97 Å | 1.55 |
| 3 | C1-N2-N3-C4 147°; N2-N3-C4-O5 84°; N3-C4-O5-C6 -59°; C7-C8-C9-N10 -159°; C9-N10-O11-H27 16°; hydrogen bond N14-H···N10 1.95 Å | 3.35 |